Computed positions (Å) and forces (eV/Å, ±0.009), a distorted molecule. Atoms in the order of the SMILES, hydrogens last

## C=C(/C=C/[Si](C)(C)C)c1ccco1

Energy above the relaxed shape: 0.523 eV

Positions:
C1 -2.253 2.272 -1.067
C2 -1.519 1.515 -0.211
C3 -0.664 0.425 -0.769
C4 0.374 -0.158 -0.132
Si5 1.413 -1.471 -0.918
C6 0.749 -1.864 -2.642
C7 3.184 -0.948 -0.995
C8 1.288 -3.075 0.097
C9 -1.556 1.792 1.199
C10 -1.352 1.013 2.295
C11 -1.648 1.874 3.472
C12 -2.024 3.071 2.945
O13 -1.931 3.052 1.583
H14 -2.866 3.066 -0.720
H15 -2.213 2.012 -2.197
H16 -0.897 0.180 -1.786
H17 0.609 0.137 0.857
H18 1.379 -2.633 -3.112
H19 0.864 -0.905 -3.277
H20 -0.309 -2.214 -2.681
H21 3.534 -0.707 -0.027
H22 3.288 -0.067 -1.660
H23 3.849 -1.735 -1.457
H24 1.901 -3.859 -0.268
H25 1.636 -2.868 1.138
H26 0.259 -3.416 0.175
H27 -1.064 -0.038 2.299
H28 -1.620 1.546 4.489
H29 -2.296 3.954 3.353

Forces:
C1 0.839 -1.562 -1.879
C2 -0.049 -0.009 -1.448
C3 0.042 0.732 1.219
C4 -0.431 -0.291 -1.180
Si5 -0.591 -1.372 -0.313
C6 0.086 1.270 -0.786
C7 0.498 -0.407 -2.127
C8 -0.161 1.556 1.192
C9 0.193 0.049 0.884
C10 -0.177 0.582 1.337
C11 0.025 -0.864 -1.840
C12 1.267 -2.932 -1.105
O13 -0.311 -0.053 0.060
H14 -0.375 0.511 0.068
H15 -0.157 0.655 2.120
H16 -0.074 -0.207 -0.396
H17 0.098 0.414 0.914
H18 -0.174 0.198 0.105
H19 -0.348 -1.478 0.752
H20 0.752 0.367 0.106
H21 0.559 0.301 0.999
H22 -0.045 -0.290 0.483
H23 -0.728 0.655 0.647
H24 0.559 -0.755 -0.547
H25 -0.248 -0.140 -0.598
H26 -0.100 -0.068 -0.075
H27 -0.169 0.517 0.042
H28 -0.016 0.173 0.241
H29 -0.767 2.447 1.123